Bond lengths and angles, calculated (isolated molecules, atoms numbered as in the SMILES, hydrogens last)

c1c[nH]c(CCC[C@H]2CC[C@H]3NCSc4cccnc4[C@@H]3C2)c1

bond: length (Å)
C1:C2: 1.371
C2:N3: 1.372
N3:C4: 1.372
C4-C5: 1.490
C5-C6: 1.530
C6-C7: 1.526
C7-C8: 1.534
C8-C9: 1.533
C9-C10: 1.528
C10-C11: 1.523
C11-N12: 1.463
N12-C13: 1.422
C13-S14: 1.888
S14-C15: 1.760
C15:C16: 1.392
C16:C17: 1.388
C17:C18: 1.387
C18:N19: 1.337
N19:C20: 1.335
C20-C21: 1.502
C21-C22: 1.524
C4:C23: 1.375
C23:C1: 1.424
C22-C8: 1.530
C21-C11: 1.541
C20:C15: 1.409

angle: value (degrees)
C2-C1-C23: 107.2
C1-C2-N3: 107.6
C2-N3-C4: 110.2
N3-C4-C5: 121.6
N3-C4-C23: 107.1
C5-C4-C23: 131.3
C4-C5-C6: 113.1
C5-C6-C7: 113.6
C6-C7-C8: 115.3
C7-C8-C9: 111.1
C7-C8-C22: 113.7
C9-C8-C22: 109.4
C8-C9-C10: 113.0
C9-C10-C11: 111.0

c1c[nH]c(CCC[C@H]2CCCN2)c1

bond: length (Å)
C1:C2: 1.374
C2:N3: 1.368
N3:C4: 1.370
C4-C5: 1.492
C5-C6: 1.537
C6-C7: 1.527
C7-C8: 1.521
C8-C9: 1.541
C9-C10: 1.541
C10-C11: 1.523
C11-N12: 1.466
C4:C13: 1.377
C13:C1: 1.422
N12-C8: 1.476

angle: value (degrees)
C2-C1-C13: 107.1
C1-C2-N3: 108.0
C2-N3-C4: 109.9
N3-C4-C5: 121.7
N3-C4-C13: 107.5
C5-C4-C13: 130.8
C4-C5-C6: 114.5
C5-C6-C7: 116.6
C6-C7-C8: 117.1
C7-C8-C9: 112.2
C7-C8-N12: 114.3
C9-C8-N12: 102.8
C8-C9-C10: 105.7
C9-C10-C11: 103.6

c1c[nH]c(CCCc2cccc3c[nH]nc23)c1

bond: length (Å)
C1:C2: 1.374
C2:N3: 1.369
N3:C4: 1.369
C4-C5: 1.494
C5-C6: 1.533
C6-C7: 1.533
C7-C8: 1.505
C8:C9: 1.373
C9:C10: 1.424
C10:C11: 1.368
C11:C12: 1.416
C12:C13: 1.392
C13:N14: 1.344
N14:N15: 1.341
N15:C16: 1.349
C4:C17: 1.378
C17:C1: 1.422
C16:C8: 1.422
C16:C12: 1.426

angle: value (degrees)
C2-C1-C17: 107.0
C1-C2-N3: 108.0
C2-N3-C4: 110.0
N3-C4-C5: 122.4
N3-C4-C17: 107.4
C5-C4-C17: 130.2
C4-C5-C6: 113.7
C5-C6-C7: 114.4
C6-C7-C8: 112.8
C7-C8-C9: 121.8
C7-C8-C16: 122.6
C9-C8-C16: 115.7
C8-C9-C10: 123.2
C9-C10-C11: 121.6

c1c[nH]c(CCCc2ccco2)c1

bond: length (Å)
C1:C2: 1.373
C2:N3: 1.370
N3:C4: 1.371
C4-C5: 1.493
C5-C6: 1.532
C6-C7: 1.533
C7-C8: 1.487
C8:C9: 1.357
C9:C10: 1.433
C10:C11: 1.352
C11:O12: 1.365
C4:C13: 1.377
C13:C1: 1.422
O12:C8: 1.371

angle: value (degrees)
C2-C1-C13: 107.2
C1-C2-N3: 107.8
C2-N3-C4: 110.1
N3-C4-C5: 122.2
N3-C4-C13: 107.2
C5-C4-C13: 130.6
C4-C5-C6: 113.9
C5-C6-C7: 114.1
C6-C7-C8: 113.3
C7-C8-C9: 133.3
C7-C8-O12: 117.2
C9-C8-O12: 109.4
C8-C9-C10: 106.9
C9-C10-C11: 106.1

c1c[nH]c(CCCc2nc[nH]n2)c1

bond: length (Å)
C1:C2: 1.374
C2:N3: 1.368
N3:C4: 1.370
C4-C5: 1.493
C5-C6: 1.533
C6-C7: 1.533
C7-C8: 1.490
C8:N9: 1.371
N9:C10: 1.318
C10:N11: 1.338
N11:N12: 1.353
C4:C13: 1.378
C13:C1: 1.422
N12:C8: 1.322

angle: value (degrees)
C2-C1-C13: 107.1
C1-C2-N3: 108.0
C2-N3-C4: 110.0
N3-C4-C5: 121.8
N3-C4-C13: 107.4
C5-C4-C13: 130.8
C4-C5-C6: 114.1
C5-C6-C7: 114.4
C6-C7-C8: 112.9
C7-C8-N9: 123.4
C7-C8-N12: 122.7
N9-C8-N12: 113.9
C8-N9-C10: 103.3
N9-C10-N11: 109.8

c1c[nH]c(CCN2CCSC2)c1

bond: length (Å)
C1:C2: 1.373
C2:N3: 1.369
N3:C4: 1.370
C4-C5: 1.493
C5-C6: 1.525
C6-N7: 1.473
N7-C8: 1.459
C8-C9: 1.538
C9-S10: 1.817
S10-C11: 1.856
C4:C12: 1.376
C12:C1: 1.423
C11-N7: 1.444

angle: value (degrees)
C2-C1-C12: 107.2
C1-C2-N3: 107.8
C2-N3-C4: 110.0
N3-C4-C5: 121.7
N3-C4-C12: 107.4
C5-C4-C12: 130.9
C4-C5-C6: 113.9
C5-C6-N7: 112.1
C6-N7-C8: 111.7
C6-N7-C11: 112.4
C8-N7-C11: 104.9
N7-C8-C9: 109.0
C8-C9-S10: 105.0
C9-S10-C11: 91.4